Calculated enthalpies of isomers (gas phase, 298.15 K)

C12H20N2O4 (±3 kJ/mol)

| isomer | ΔH relative to the lowest isomer listed (kJ/mol) |
| --- | --- |
| CN(C)[C@@]12C[C@H](C(N)=O)C[C@@H]1[C@H](C(=O)O)CCO2 | 0 |
| O=C(O[C@@H]1CCCCN1)[C@@]12CNCO[C@@H]1COC2 | 140 |
| COC(=O)[C@@H]1CCCC[C@@H](N(/C=N/O)C(C)=O)C1 | 184 |
| CO[C@@]1(C(C)(C)CC#N)C[C@H](N)O[C@@]1(C=O)CO | 214 |
| NC[C@@H]1C[C@@H]([N+](=O)[O-])[C@@H]2CCCC[C@@]12OCC=O | 377 |

C8H12N2O2 (±0.9 kJ/mol)

| isomer | ΔH relative to the lowest isomer listed (kJ/mol) |
| --- | --- |
| N#C[C@@H]1COC[C@@H]2[C@H]1[N@@]2CCO | 0 |
| N#C[C@@H]1COC[C@@H]2[C@H]1[N@]2CCO | 17 |

C9H12O4 (±1 kJ/mol)

| isomer | ΔH relative to the lowest isomer listed (kJ/mol) |
| --- | --- |
| COC(=O)/C(=C/OC(C)=O)C1CC1 | 0 |
| COC(=O)/C(=C\OC(C)=O)C1CC1 | 10 |